**Reaction enthalpies from bond strengths, calculated (gas phase, 298.15 K, bond dissociation enthalpies in kJ/mol, ±2 kJ/mol)**

c1ccc(C2COOO2)cc1 + Cl (hydrogen chloride) -> Clc1ccc(C2COOO2)cc1 + [H][H] (hydrogen); broken C-H in c1ccc(C2COOO2)cc1 473, Cl-H in Cl (hydrogen chloride) 431; formed C-Cl in Clc1ccc(C2COOO2)cc1 405, H-H in [H][H] (hydrogen) 435; ΔH 904 - 840 = 64 kJ/mol